Bond lengths and angles (calculated, gas phase, atoms numbered as in the SMILES, hydrogens last):

CC(=O)N[C@@H](C(=O)O)C1CCC1

bond: length (Å)
C1-C2: 1.502
C2=O3: 1.230
C2-N4: 1.348
N4-C5: 1.459
C5-C6: 1.535
C6=O7: 1.201
C6-O8: 1.333
C5-C9: 1.507
C9-C10: 1.542
C10-C11: 1.545
C11-C12: 1.545
C12-C9: 1.546

angle: value (degrees)
C1-C2-O3: 121.7
C1-C2-N4: 116.8
O3-C2-N4: 121.4
C2-N4-C5: 122.7
N4-C5-C6: 111.1
N4-C5-C9: 109.8
C6-C5-C9: 111.5
C5-C6-O7: 122.8
C5-C6-O8: 115.0
O7-C6-O8: 122.2
C5-C9-C10: 118.0
C5-C9-C12: 118.0
C10-C9-C12: 88.4
C9-C10-C11: 88.2

O=[N+]([O-])[C@@H](O)c1nc(Oc2cccc(C(F)F)c2)cs1

bond: length (Å)
O1=N2: 1.213
N2-O3: 1.220
N2-C4: 1.549
C4-O5: 1.358
C4-C6: 1.502
C6:N7: 1.303
N7:C8: 1.363
C8-O9: 1.352
O9-C10: 1.384
C10:C11: 1.386
C11:C12: 1.390
C12:C13: 1.388
C13:C14: 1.391
C14-C15: 1.497
C15-F16: 1.363
C15-F17: 1.358
C14:C18: 1.389
C8:C19: 1.365
C19:S20: 1.711
S20:C6: 1.710
C18:C10: 1.389

angle: value (degrees)
O1-N2-O3: 126.9
O1-N2-C4: 117.4
O3-N2-C4: 115.6
N2-C4-O5: 110.6
N2-C4-C6: 104.8
O5-C4-C6: 112.5
C4-C6-N7: 119.1
C4-C6-S20: 125.1
N7-C6-S20: 115.6
C6-N7-C8: 109.8
N7-C8-O9: 120.7
N7-C8-C19: 116.1
O9-C8-C19: 123.2
C8-O9-C10: 118.0